Bond lengths and angles (computed, gas phase, atoms numbered as in the SMILES, hydrogens last):

**C#CC(=O)C[Si](C)(C)C**

bond,length (Å)
C1#C2,1.207
C2-C3,1.462
C3=O4,1.215
C3-C5,1.490
C5-Si6,1.902
Si6-C7,1.861
Si6-C8,1.864
Si6-C9,1.865

angle,value (degrees)
C1-C2-C3,178.8
C2-C3-O4,120.3
C2-C3-C5,116.0
O4-C3-C5,123.6
C3-C5-Si6,111.7
C5-Si6-C7,108.1
C5-Si6-C8,109.7
C5-Si6-C9,106.9
C7-Si6-C8,110.6
C7-Si6-C9,111.0
C8-Si6-C9,110.4

**CS(=O)(=O)[C@@H]1CCc2cocc21**

bond,length (Å)
C1-S2,1.767
S2=O3,1.435
S2=O4,1.435
S2-C5,1.794
C5-C6,1.551
C6-C7,1.553
C7-C8,1.498
C8:C9,1.353
C9:O10,1.368
O10:C11,1.362
C11:C12,1.353
C12-C5,1.489
C12:C8,1.426

angle,value (degrees)
C1-S2-O3,108.0
C1-S2-O4,108.0
C1-S2-C5,104.8
O3-S2-O4,120.0
O3-S2-C5,107.8
O4-S2-C5,107.2
S2-C5-C6,113.8
S2-C5-C12,112.0
C6-C5-C12,103.3
C5-C6-C7,107.7
C6-C7-C8,102.7
C7-C8-C9,142.4
C7-C8-C12,111.3
C9-C8-C12,106.3

**CSC[C@@H](C)CCc1ccccc1**

bond,length (Å)
C1-S2,1.801
S2-C3,1.807
C3-C4,1.527
C4-C5,1.525
C4-C6,1.526
C6-C7,1.532
C7-C8,1.506
C8:C9,1.393
C9:C10,1.392
C10:C11,1.389
C11:C12,1.392
C12:C13,1.389
C13:C8,1.397

angle,value (degrees)
C1-S2-C3,100.2
S2-C3-C4,115.9
C3-C4-C5,109.2
C3-C4-C6,111.6
C5-C4-C6,111.9
C4-C6-C7,113.9
C6-C7-C8,112.2
C7-C8-C9,121.2
C7-C8-C13,120.4
C9-C8-C13,118.4
C8-C9-C10,121.0
C9-C10-C11,120.1
C10-C11-C12,119.5
C11-C12-C13,120.2

**NC(=O)C/N=C/c1ccc(F)cc1**

bond,length (Å)
N1-C2,1.350
C2=O3,1.215
C2-C4,1.522
C4-N5,1.448
N5=C6,1.272
C6-C7,1.467
C7:C8,1.398
C8:C9,1.385
C9:C10,1.387
C10-F11,1.340
C10:C12,1.382
C12:C13,1.390
C13:C7,1.394

angle,value (degrees)
N1-C2-O3,124.2
N1-C2-C4,115.0
O3-C2-C4,120.8
C2-C4-N5,112.9
C4-N5-C6,117.0
N5-C6-C7,122.8
C6-C7-C8,121.5
C6-C7-C13,119.2
C8-C7-C13,119.4
C7-C8-C9,120.5
C8-C9-C10,118.6
C9-C10-F11,118.6
C9-C10-C12,122.6
F11-C10-C12,118.8

**CO[C@@H]1C[C@@H](S(C)(=O)=O)CCC1=O**

bond,length (Å)
C1-O2,1.417
O2-C3,1.416
C3-C4,1.521
C4-C5,1.526
C5-S6,1.787
S6-C7,1.767
S6=O8,1.435
S6=O9,1.436
C5-C10,1.529
C10-C11,1.534
C11-C12,1.507
C12=O13,1.210
C12-C3,1.528

angle,value (degrees)
C1-O2-C3,112.4
O2-C3-C4,107.0
O2-C3-C12,110.1
C4-C3-C12,109.7
C3-C4-C5,110.1
C4-C5-S6,111.5
C4-C5-C10,111.2
S6-C5-C10,107.8
C5-S6-C7,104.5
C5-S6-O8,107.6
C5-S6-O9,108.3
C7-S6-O8,107.4
C7-S6-O9,108.1
O8-S6-O9,119.9